## Conformers of NC[C@@H](CO)OP(=O)(O)O (computed, gas phase, atoms numbered as in the SMILES, hydrogens last, from a machine-learned potential, ±0.1 kcal/mol)

conformer,shape,relative energy (kcal/mol)
1,H11-N1-C2-C3 178°; N1-C2-C3-C4 179°; C2-C3-C4-O5 60°; C3-C4-O5-H18 59°; C2-C3-O6-P7 87°; hydrogen bond O10-H···N1 1.81 Å,0.00
2,H11-N1-C2-C3 96°; N1-C2-C3-C4 -172°; C2-C3-C4-O5 -168°; C3-C4-O5-H18 -31°; C2-C3-O6-P7 119°; hydrogen bond O5-H···O8 2.20 Å; hydrogen bond O10-H···N1 1.85 Å,1.29
3,H11-N1-C2-C3 177°; N1-C2-C3-C4 -59°; C2-C3-C4-O5 176°; C3-C4-O5-H18 49°; C2-C3-O6-P7 162°; hydrogen bond O10-H···O5 1.99 Å,2.20
4,H11-N1-C2-C3 -141°; N1-C2-C3-C4 -172°; C2-C3-C4-O5 -61°; C3-C4-O5-H18 -83°; C2-C3-O6-P7 115°; hydrogen bond O9-H···N1 1.77 Å,2.91
5,H11-N1-C2-C3 175°; N1-C2-C3-C4 -70°; C2-C3-C4-O5 -55°; C3-C4-O5-H18 -167°; C2-C3-O6-P7 48°; hydrogen bond O10-H···N1 1.72 Å,4.81